Bonds broken and formed, computed (isolated molecules, 298.15 K, bond dissociation enthalpies in kJ/mol, from a machine-learned potential, ±2 kJ/mol)

ClCCc1ccncc1 + S -> Sc1cnccc1CCCl + [H][H]
Broken: C-H in ClCCc1ccncc1 473.5, S-H in S 380.5
Formed: C-S in Sc1cnccc1CCCl 370.5, H-H in [H][H] 435.4
ΔH = 854.0 - 805.9 = 48.1 kJ/mol